# Tautomeric equilibria (computed, gas phase, 298.15 K, machine-learned potential, ±0.5 kcal/mol)

tautomer A: tautomer B, ΔH (A to B) (kcal/mol), ΔG (A to B) (kcal/mol)
C=C(O)C=CC(C)C(=O)O: CC(=O)CC=C(C)C(=O)O, -11.5, -12.4
CC(O)=CC=C(C)C(=O)O: CC(=O)CC=C(C)C(=O)O, -3.9, -3.9
C=C(O)C=CC(C)=C(O)O: CC(=O)CC=C(C)C(=O)O, -29.5, -29.9
CC(=O)C=CC(C)=C(O)O: CC(=O)CC=C(C)C(=O)O, -17.9, -17.8
C=C(O)CC=C(C)C(C)=O: CC(=O)CC=C(C)C(C)=O, -10.5, -12.7
C=C(O)CC=C(C)C(=C)O: CC(=O)CC=C(C)C(C)=O, -23.3, -24.9
C=C(O)C=CC(C)C(=C)O: CC(=O)CC=C(C)C(C)=O, -23.8, -25.6
C=C(O)C(C)=CC=C(C)O: CC(=O)CC=C(C)C(C)=O, -16.1, -17.5
C=C(C=C(C)O)CCC(C)=O: CC(=O)CC=C(C)CC(C)=O, -8.5, -9.8
C=C(O)CCC(=C)CC(=C)O: CC(=O)CC=C(C)CC(C)=O, -25.7, -26.9
CC(=O)C=CC(C)C=C(C)O: CC(=O)CC=C(C)CC(C)=O, -11.2, -11.4
C=C(O)CC=C(C)CC(=C)O: CC(=O)CC=C(C)CC(C)=O, -22.7, -24.1